Conformers (computed, isolated molecules, atoms numbered as in the SMILES, hydrogens last, ±0.1 kcal/mol)

C=CC/C=C\OC(F)(F)F:

conformer: shape | relative energy (kcal/mol)
1: C1-C2-C3-C4 -115°; C2-C3-C4-C5 -116°; C4-C5-O6-C7 178°; C5-O6-C7-F8 -180° | 0.00
2: C1-C2-C3-C4 -10°; C2-C3-C4-C5 117°; C4-C5-O6-C7 -172°; C5-O6-C7-F8 179° | 0.07
3: C1-C2-C3-C4 123°; C2-C3-C4-C5 -3°; C4-C5-O6-C7 -158°; C5-O6-C7-F8 179° | 2.51
4: C1-C2-C3-C4 -115°; C2-C3-C4-C5 -106°; C4-C5-O6-C7 7°; C5-O6-C7-F8 52° | 5.17
5: C1-C2-C3-C4 11°; C2-C3-C4-C5 -110°; C4-C5-O6-C7 5°; C5-O6-C7-F8 173° | 5.29

C=CC/C=C\[S@@](C)=O:

1: C1-C2-C3-C4 8°; C2-C3-C4-C5 -101°; C4-C5-S6-C7 106° | 0.00
2: C1-C2-C3-C4 117°; C2-C3-C4-C5 122°; C4-C5-S6-C7 119° | 0.41
3: C1-C2-C3-C4 -114°; C2-C3-C4-C5 -107°; C4-C5-S6-C7 117° | 0.46
4: C1-C2-C3-C4 -15°; C2-C3-C4-C5 121°; C4-C5-S6-C7 117° | 0.51
5: C1-C2-C3-C4 113°; C2-C3-C4-C5 98°; C4-C5-S6-C7 -169° | 0.86

C=CC/C=C/[Si](C)(C)C:

1: C1-C2-C3-C4 -11°; C2-C3-C4-C5 117°; C4-C5-Si6-C7 122° | 0.00
2: C1-C2-C3-C4 -120°; C2-C3-C4-C5 121°; C4-C5-Si6-C7 117° | 0.24
3: C1-C2-C3-C4 117°; C2-C3-C4-C5 118°; C4-C5-Si6-C7 59° | 0.98
4: C1-C2-C3-C4 11°; C2-C3-C4-C5 -117°; C4-C5-Si6-C7 61° | 1.10
5: C1-C2-C3-C4 117°; C2-C3-C4-C5 -12°; C4-C5-Si6-C7 64° | 1.11

C=CC/C=C/c1ccc(C#N)cc1:

1: C1-C2-C3-C4 117°; C2-C3-C4-C5 118°; C4-C5-C6-C7 12° | 0.00
2: C1-C2-C3-C4 11°; C2-C3-C4-C5 -117°; C4-C5-C6-C7 11° | 0.13
3: C1-C2-C3-C4 -115°; C2-C3-C4-C5 11°; C4-C5-C6-C7 15° | 0.16

C=CC/C=C\c1ccc(C#N)cc1:

1: C1-C2-C3-C4 -9°; C2-C3-C4-C5 104°; C4-C5-C6-C7 143° | 0.00
2: C1-C2-C3-C4 -128°; C2-C3-C4-C5 109°; C4-C5-C6-C7 -41° | 0.75
3: C1-C2-C3-C4 118°; C2-C3-C4-C5 109°; C4-C5-C6-C7 141° | 0.98
4: C1-C2-C3-C4 118°; C2-C3-C4-C5 132°; C4-C5-C6-C7 -140° | 1.12